Conformers, computed (gas phase, atoms numbered as in the SMILES, hydrogens last, machine-learned potential, ±0.4 kJ/mol)

C=C[C@H](OC/C=C\NC(C)=O)c1ccc(N)cc1

conformer: shape | energy above the lowest (kJ/mol)
1: C1-C2-C3-O4 -119°; C2-C3-O4-C5 172°; C3-O4-C5-C6 -68°; O4-C5-C6-C7 -31°; C6-C7-N8-C9 178°; hydrogen bond N8-H···O4 2.06 Å | 0.00
2: C1-C2-C3-O4 3°; C2-C3-O4-C5 -177°; C3-O4-C5-C6 -53°; O4-C5-C6-C7 118°; C6-C7-N8-C9 179° | 2.69
3: C1-C2-C3-O4 9°; C2-C3-O4-C5 85°; C3-O4-C5-C6 165°; O4-C5-C6-C7 -29°; C6-C7-N8-C9 -178°; hydrogen bond N8-H···O4 1.96 Å | 4.31
4: C1-C2-C3-O4 0°; C2-C3-O4-C5 159°; C3-O4-C5-C6 167°; O4-C5-C6-C7 -77°; C6-C7-N8-C9 -171° | 4.98
5: C1-C2-C3-O4 -124°; C2-C3-O4-C5 175°; C3-O4-C5-C6 -68°; O4-C5-C6-C7 110°; C6-C7-N8-C9 -177° | 14.02

CC(=O)Nc1nsc(C(=O)Cc2c(Cl)ncnc2OC(F)(F)F)n1

1: C1-C2-N4-C5 0°; C2-N4-C5-N6 -1°; S7-C8-C9-O10 0°; C8-C9-C11-C12 -178°; C9-C11-C12-C13 -102° | 0.00
2: C1-C2-N4-C5 0°; C2-N4-C5-N6 1°; S7-C8-C9-O10 -1°; C8-C9-C11-C12 -176°; C9-C11-C12-C13 82° | 0.12
3: C1-C2-N4-C5 -2°; C2-N4-C5-N6 2°; S7-C8-C9-O10 -1°; C8-C9-C11-C12 171°; C9-C11-C12-C13 -79° | 0.28
4: C1-C2-N4-C5 0°; C2-N4-C5-N6 -180°; S7-C8-C9-O10 0°; C8-C9-C11-C12 173°; C9-C11-C12-C13 -84° | 3.83

CC(C)(N)C#Cc1ncns1

conformer: shape; energy above the lowest (kJ/mol)
1: C1-C2-N4-H18 61°; 0.00
2: C1-C2-N4-H18 64°; 7.43

C#CCNC(=O)c1cccc(C#C)c1

conformer: shape | energy above the lowest (kJ/mol)
1: C2-C3-N4-C5 -179°; C3-N4-C5-O6 4°; N4-C5-C7-C8 159° | 0.00
2: C2-C3-N4-C5 177°; C3-N4-C5-O6 -4°; N4-C5-C7-C8 22° | 1.15

CC(C)C[P@](C)[C@H]1CC[C@H]2CC[C@@H](NC(=O)[C@H]3CCSC3)S[C@@H]21

1: C1-C2-C4-P5 64°; C2-C4-P5-C6 171°; C4-P5-C7-C8 45°; C12-C13-N14-C15 -76°; C13-N14-C15-O16 5°; C9 on C10 equatorial; N14 on C13 axial; C7 on C23 equatorial | 0.00
2: C1-C2-C4-P5 -66°; C2-C4-P5-C6 -106°; C4-P5-C7-C8 164°; C12-C13-N14-C15 -72°; C13-N14-C15-O16 4°; C9 on C10 equatorial; N14 on C13 axial; C7 on C23 equatorial | 8.82
3: C1-C2-C4-P5 -67°; C2-C4-P5-C6 -121°; C4-P5-C7-C8 173°; C12-C13-N14-C15 -78°; C13-N14-C15-O16 9°; C9 on C10 equatorial; N14 on C13 axial; C7 on C23 equatorial | 10.48
4: C1-C2-C4-P5 -76°; C2-C4-P5-C6 31°; C4-P5-C7-C8 -180°; C12-C13-N14-C15 -72°; C13-N14-C15-O16 5°; C9 on C10 equatorial; N14 on C13 axial; C7 on C23 equatorial | 18.34
5: C1-C2-C4-P5 69°; C2-C4-P5-C6 -163°; C4-P5-C7-C8 177°; C12-C13-N14-C15 -83°; C13-N14-C15-O16 -1° | 24.90

O=Cc1ccc(/N=C\c2ccccc2)cc1

1: O1-C2-C3-C4 -2°; C5-C6-N7-C8 114°; N7-C8-C9-C10 -23° | 0.00
2: O1-C2-C3-C4 0°; C5-C6-N7-C8 70°; N7-C8-C9-C10 22° | 0.04